Conformers (computed, gas phase, atoms numbered as in the SMILES, hydrogens last, machine-learned potential, ±0.4 kJ/mol)

**N#CCC(=O)SCC=O**

conformer,shape,ΔE (kJ/mol)
1,C2-C3-C4-O5 3°; C3-C4-S6-C7 -179°; C4-S6-C7-C8 -86°; S6-C7-C8-O9 -124°,0.0
2,C2-C3-C4-O5 79°; C3-C4-S6-C7 178°; C4-S6-C7-C8 84°; S6-C7-C8-O9 125°,0.5
3,C2-C3-C4-O5 -94°; C3-C4-S6-C7 -177°; C4-S6-C7-C8 61°; S6-C7-C8-O9 -168°,1.9
4,C2-C3-C4-O5 -28°; C3-C4-S6-C7 176°; C4-S6-C7-C8 179°; S6-C7-C8-O9 1°,3.3
5,C2-C3-C4-O5 -82°; C3-C4-S6-C7 -177°; C4-S6-C7-C8 -178°; S6-C7-C8-O9 1°,4.0

**N#CCC(=O)SCCl**

conformer,shape,ΔE (kJ/mol)
1,C2-C3-C4-O5 -25°; C3-C4-S6-C7 173°; C4-S6-C7-Cl8 -86°,0.0
2,C2-C3-C4-O5 -100°; C3-C4-S6-C7 180°; C4-S6-C7-Cl8 -86°,0.9
3,C2-C3-C4-O5 -90°; C3-C4-S6-C7 -176°; C4-S6-C7-Cl8 86°,2.2
4,C2-C3-C4-O5 0°; C3-C4-S6-C7 -179°; C4-S6-C7-Cl8 180°,6.3
5,C2-C3-C4-O5 -85°; C3-C4-S6-C7 -177°; C4-S6-C7-Cl8 179°,6.9

**N#CCC(=O)SCN**

conformer,shape,ΔE (kJ/mol)
1,C2-C3-C4-O5 6°; C3-C4-S6-C7 -179°; C4-S6-C7-N8 69°; S6-C7-N8-H13 -65°,0.0
2,C2-C3-C4-O5 -91°; C3-C4-S6-C7 -177°; C4-S6-C7-N8 -70°; S6-C7-N8-H13 -58°,1.0
3,C2-C3-C4-O5 -6°; C3-C4-S6-C7 179°; C4-S6-C7-N8 -72°; S6-C7-N8-H13 -160°,10.8
4,C2-C3-C4-O5 1°; C3-C4-S6-C7 -179°; C4-S6-C7-N8 179°; S6-C7-N8-H13 -61°,11.2
5,C2-C3-C4-O5 -87°; C3-C4-S6-C7 -176°; C4-S6-C7-N8 -74°; S6-C7-N8-H13 -160°,11.4

**N#CCC(=O)SCc1ccc(N)cc1**

conformer,shape,ΔE (kJ/mol)
1,C2-C3-C4-O5 -34°; C3-C4-S6-C7 172°; C4-S6-C7-C8 -86°; S6-C7-C8-C9 -85°; C10-C11-N12-H21 -27°,0.0
2,C2-C3-C4-O5 -23°; C3-C4-S6-C7 172°; C4-S6-C7-C8 -83°; S6-C7-C8-C9 -80°; C10-C11-N12-H21 27°,0.1
3,C2-C3-C4-O5 -70°; C3-C4-S6-C7 179°; C4-S6-C7-C8 -88°; S6-C7-C8-C9 -86°; C10-C11-N12-H21 27°,1.1
4,C2-C3-C4-O5 -86°; C3-C4-S6-C7 -177°; C4-S6-C7-C8 177°; S6-C7-C8-C9 -85°; C10-C11-N12-H21 157°,3.5
5,C2-C3-C4-O5 0°; C3-C4-S6-C7 -180°; C4-S6-C7-C8 180°; S6-C7-C8-C9 -90°; C10-C11-N12-H21 26°,3.5